# Computed reaction thermochemistry (isolated molecules, 298.15 K, machine-learned potential, ±0.6 kcal/mol)

reaction	ΔH (kcal/mol)	ΔG (kcal/mol)
CSCC(C)CCN + methane (C) ⇌ ethylamine (CCN) + CSCC(C)C	2.1	-0.2
CSCC(C)CCN + chlorine (ClCl) ⇌ CSCC(C)C(Cl)CN + hydrogen chloride (Cl)	-32.3	-31.7
CSCC(C)CCN + chlorine (ClCl) ⇌ CSCC(C)(Cl)CCN + hydrogen chloride (Cl)	-32.7	-31.9
CSCC(C)CCN + hydrogen peroxide (OO) ⇌ CC(CCN)CS(C)=O + water (O)	-53.7	-51.6
vinyl alcohol (C=CO) + hydrogen bromide (Br) ⇌ OCCBr	-13.5	-3.1
vinyl alcohol (C=CO) + hydrogen bromide (Br) ⇌ CC(O)Br	-18.0	-7.7
vinyl alcohol (C=CO) + hydrogen chloride (Cl) ⇌ CC(O)Cl	-16.8	-6.5
vinyl alcohol (C=CO) + bromine (BrBr) ⇌ OC(Br)CBr	-26.8	-15.8
FC1CCCC(Br)C1 + ammonia (N) ⇌ NC1CCCC(F)C1 + hydrogen bromide (Br)	5.2	5.8
FC1CCCC(Br)C1 + hydrogen chloride (Cl) ⇌ FC1CCCC(Cl)C1 + hydrogen bromide (Br)	1.8	1.8
FC1CCCC(Br)C1 ⇌ FC1C=CCCC1 + hydrogen bromide (Br)	19.1	8.0
FC1CCCC(Br)C1 + chlorine (ClCl) ⇌ FC1CCCC(Cl)(Br)C1 + hydrogen chloride (Cl)	-27.4	-26.5